## Geometry (computed, isolated molecules, Å, at the energy minimum)

### COC(=O)[C@@H]1CCC(=O)[C@H](N)C1, C8H13NO3

25
C8H13NO3
C -1.4375 -2.8266 -2.4251
O -0.6855 -1.6925 -1.9771
C -0.3624 -1.7186 -0.6741
O -0.6564 -2.6232 0.0652
C 0.3718 -0.4639 -0.2690
C 1.1572 -0.6806 1.0176
C 1.8754 0.6043 1.4359
C 0.8936 1.7461 1.5418
O 0.7659 2.4158 2.5425
C 0.0390 1.9843 0.2989
N -0.9458 3.0367 0.4307
C -0.6411 0.6749 -0.1028
H -2.3732 -2.8988 -1.8772
H -0.8668 -3.7391 -2.2760
H -1.6212 -2.6558 -3.4791
H 1.0502 -0.2027 -1.0857
H 0.4666 -0.9948 1.8014
H 1.8769 -1.4889 0.8920
H 2.3849 0.4921 2.3901
H 2.6191 0.8665 0.6773
H 0.7322 2.2583 -0.5048
H -1.5930 2.7890 1.1708
H -0.4915 3.8813 0.7558
H -1.3605 0.3975 0.6750
H -1.1978 0.8387 -1.0239

Rotational constants (GHz): 1.933, 0.518, 0.442

### COC(=O)[C@@H]1CCC(=O)[C@H](NC(C)=O)C1, C10H15NO4

30
C10H15NO4
C -4.2978 -1.1483 0.3768
O -2.8909 -1.1300 0.6474
C -2.4038 0.0740 0.9798
O -3.0824 1.0653 1.0748
C -0.9081 0.0224 1.1739
C -0.4319 1.1665 2.0598
C 1.0920 1.1387 2.2174
C 1.7622 1.1189 0.8699
O 2.5817 1.9394 0.5169
C 1.2944 0.0126 -0.0558
N 1.9773 0.1277 -1.3138
C 2.0595 -0.9303 -2.1608
C 2.9223 -0.7296 -3.3805
O 1.4700 -1.9763 -1.9431
C -0.2312 0.0838 -0.2001
H -4.5304 -0.4824 -0.4500
H -4.5310 -2.1750 0.1214
H -4.8538 -0.8325 1.2554
H -0.6677 -0.9403 1.6325
H -0.9052 1.1129 3.0395
H -0.7427 2.1107 1.6113
H 1.4571 1.9980 2.7746
H 1.3853 0.2300 2.7506
H 1.5409 -0.9498 0.4059
H 2.5768 0.9300 -1.4215
H 3.2430 0.3015 -3.5081
H 2.3634 -1.0496 -4.2556
H 3.7983 -1.3692 -3.2915
H -0.4947 1.0224 -0.6949
H -0.5524 -0.7417 -0.8324

Rotational constants (GHz): 0.827, 0.368, 0.273

### COC(=O)[C@@H]1CCC(=O)[C@H](O)C1, C8H12O4

24
C8H12O4
C 2.8088 -1.7268 2.0811
O 1.5135 -1.2606 1.6837
C 1.3796 -1.0444 0.3657
O 2.2601 -1.2368 -0.4332
C 0.0050 -0.5129 0.0397
C -0.2865 -0.6321 -1.4511
C -1.6785 -0.0844 -1.7829
C -1.8343 1.3117 -1.2460
O -2.1698 2.2656 -1.9158
C -1.5011 1.4946 0.2224
O -1.5985 2.8391 0.5918
C -0.1017 0.9468 0.4967
H 3.5704 -1.0003 1.8111
H 2.7563 -1.8477 3.1565
H 3.0325 -2.6736 1.5969
H -0.7145 -1.1060 0.6118
H -0.2100 -1.6699 -1.7720
H 0.4729 -0.0768 -2.0030
H -2.4381 -0.7111 -1.3069
H -1.8666 -0.0730 -2.8538
H -2.2246 0.8945 0.7916
H -1.9104 3.3048 -0.1965
H 0.1127 1.0415 1.5597
H 0.6227 1.5577 -0.0476

Rotational constants (GHz): 1.969, 0.518, 0.441

### COC(=O)[C@@H]1CCC(=O)[C@@H](OC)C1, C9H14O4

27
C9H14O4
C 3.5912 -1.8374 1.6202
O 2.6585 -1.1788 0.7557
C 1.4066 -1.1086 1.2383
O 1.0812 -1.5689 2.3034
C 0.5003 -0.3590 0.2946
C 0.8049 1.1424 0.3844
C -0.1141 1.9470 -0.5421
C -1.5540 1.6161 -0.2429
O -2.3831 2.4430 0.0660
C -1.8825 0.1269 -0.3151
O -1.6524 -0.3574 -1.6266
C -2.5818 0.1592 -2.5606
C -0.9625 -0.6374 0.6216
H 4.5391 -1.8160 1.0956
H 3.2761 -2.8609 1.8045
H 3.6635 -1.3116 2.5686
H 0.7217 -0.6958 -0.7192
H 0.6585 1.4732 1.4163
H 1.8463 1.3277 0.1256
H 0.0329 3.0182 -0.4258
H 0.0922 1.6677 -1.5780
H -2.9327 -0.0047 -0.0370
H -2.3501 -0.2926 -3.5200
H -3.6044 -0.0971 -2.2729
H -2.5083 1.2467 -2.6469
H -1.1670 -0.3400 1.6515
H -1.1800 -1.7019 0.5409

Rotational constants (GHz): 1.628, 0.430, 0.404

### COC(=O)[C@@H]1CCC(=O)[C@H](OC)C1, C9H14O4

27
C9H14O4
C 0.3486 2.9651 -1.6929
O 0.8022 2.2025 -0.5719
C 1.0634 0.9171 -0.8469
O 1.0225 0.4541 -1.9585
C 1.4790 0.1643 0.4013
C 1.7376 -1.3090 0.0971
C 0.4396 -2.0872 -0.1621
C -0.5060 -1.8768 0.9880
O -0.9478 -2.7697 1.6776
C -0.8230 -0.4107 1.2779
O -1.4215 0.2040 0.1527
C -2.6836 -0.3535 -0.1614
C 0.4771 0.3304 1.5518
H -0.5703 2.5357 -2.0841
H 0.1734 3.9653 -1.3140
H 1.1008 2.9759 -2.4771
H 2.4161 0.6320 0.7148
H 2.2537 -1.7506 0.9523
H 2.3907 -1.3995 -0.7684
H -0.0194 -1.7014 -1.0739
H 0.6277 -3.1521 -0.2747
H -1.4947 -0.3717 2.1414
H -3.3645 -0.2739 0.6898
H -3.0791 0.2115 -0.9997
H -2.6019 -1.4061 -0.4452
H 0.2592 1.3826 1.7238
H 0.9201 -0.0782 2.4622

Rotational constants (GHz): 1.293, 0.650, 0.549